## Torsional profiles of NC#CCc1ccncc1 (calculated, isolated molecules, the rest relaxed at each angle, atoms numbered as in the SMILES, hydrogens last, ±0.1 kcal/mol)

C3-C4-C5-C6 angle (degrees)  relative energy (kcal/mol)
0                            0.0
30                           0.2
60                           0.7
90                           0.9
120                          0.7
150                          0.2
180                          0.0
210                          0.2
240                          0.7
270                          0.9
300                          0.7
330                          0.2